# Enthalpies of homolysis (calculated, gas phase, 298.15 K, machine-learned potential, ±0.02 eV)

## CCN1CCC(N)CC1

bond,radicals formed,enthalpy of homolysis (eV)
C-H,[CH2]CN1CCC(N)CC1 + hydrogen atom ([H]),4.379
N-H,CCN1CCC([NH])CC1 + hydrogen atom ([H]),4.366
C-H,CCN1C[CH]C(N)CC1 + hydrogen atom ([H]),4.363
C-H,C[CH]N1CCC(N)CC1 + hydrogen atom ([H]),3.995
C-H,CCN1[CH]CC(N)CC1 + hydrogen atom ([H]),3.985
C-H,CCN1CC[C](N)CC1 + hydrogen atom ([H]),3.961
C-N,CCN1CC[CH]CC1 + amino radical ([NH2]),3.763
C-C,methyl radical ([CH3]) + [CH2]N1CCC(N)CC1,3.523
C-N,ethyl radical ([CH2]C) + NC1CC[N]CC1,3.494

## O=C(O)Nc1ncns1

bond,radicals formed,enthalpy of homolysis (eV)
C-N,[NH]C(=O)O + [c]1ncns1,5.040
O-H,[O]C(=O)Nc1ncns1 + hydrogen atom ([H]),4.920
C-H,O=C(O)Nc1n[c]ns1 + hydrogen atom ([H]),4.914
C-O,O=[C]Nc1ncns1 + hydroxyl radical ([OH]),4.842
N-H,O=C(O)[N]c1ncns1 + hydrogen atom ([H]),4.433
C-N,O=[C]O + [NH]c1ncns1,3.971

## N#CC1CC1NC(=O)O

bond,radicals formed,enthalpy of homolysis (eV)
C-C,[C]#N + O=C(O)NC1[CH]C1,5.609
O-H,N#CC1CC1NC([O])=O + hydrogen atom ([H]),4.803
C-O,N#CC1CC1N[C]=O + hydroxyl radical ([OH]),4.758
C-H,N#CC1[CH]C1NC(=O)O + hydrogen atom ([H]),4.749
N-H,N#CC1CC1[N]C(=O)O + hydrogen atom ([H]),4.557
C-N,N#CC1[CH]C1 + [NH]C(=O)O,4.557
C-H,N#C[C]1CC1NC(=O)O + hydrogen atom ([H]),4.505
C-H,N#CC1C[C]1NC(=O)O + hydrogen atom ([H]),4.429
C-N,N#CC1CC1[NH] + O=[C]O,4.213

## Cc1nc(CN)co1

bond,radicals formed,enthalpy of homolysis (eV)
C-H,Cc1nc(CN)[c]o1 + hydrogen atom ([H]),5.256
C-C,methyl radical ([CH3]) + NCc1co[c]n1,4.916
C-C,Cc1n[c]co1 + [CH2]N,4.494
N-H,Cc1nc(C[NH])co1 + hydrogen atom ([H]),4.364
C-H,[CH2]c1nc(CN)co1 + hydrogen atom ([H]),3.926
C-H,Cc1nc([CH]N)co1 + hydrogen atom ([H]),3.529
C-N,[CH2]c1coc(C)n1 + amino radical ([NH2]),3.230